# Conformers, calculated (isolated molecules, atoms numbered as in the SMILES, hydrogens last, ±0.1 kcal/mol)

## [N-]=[N+]=NC(=O)[C@H]1CCCO1

conformer: shape | energy above the lowest (kcal/mol)
1: N2-N3-C4-O5 0°; N3-C4-C6-C7 87° | 0.00
2: N2-N3-C4-O5 1°; N3-C4-C6-C7 -78° | 0.17
3: N2-N3-C4-O5 1°; N3-C4-C6-C7 81° | 0.26
4: N2-N3-C4-O5 1°; N3-C4-C6-C7 -93° | 0.40
5: N2-N3-C4-O5 -2°; N3-C4-C6-C7 145° | 0.93

## [N-]=[N+]=N[C@H]1C[C@@H](CN)CO1

1: N2-N3-C4-C5 -170°; C5-C6-C7-N8 178°; C6-C7-N8-H17 70° | 0.00
2: N2-N3-C4-C5 -174°; C5-C6-C7-N8 -66°; C6-C7-N8-H17 172° | 0.31
3: N2-N3-C4-C5 -173°; C5-C6-C7-N8 180°; C6-C7-N8-H17 56° | 0.90
4: N2-N3-C4-C5 -168°; C5-C6-C7-N8 68°; C6-C7-N8-H17 -172° | 0.96

## [N-]=[N+]=N[C@H]1C[C@H](Cc2ccccc2)CO1

1: N2-N3-C4-C5 -172°; C5-C6-C7-C8 -178°; C6-C7-C8-C9 -74° | 0.00
2: N2-N3-C4-C5 -173°; C5-C6-C7-C8 62°; C6-C7-C8-C9 -104° | 0.03
3: N2-N3-C4-C5 -173°; C5-C6-C7-C8 64°; C6-C7-C8-C9 -97° | 0.04

## [N-]=[N+]=N[C@H]1CCCO1

conformer: shape; energy above the lowest (kcal/mol)
1: N2-N3-C4-C5 -172°; 0.00
2: N2-N3-C4-C5 -178°; 0.52